## Calculated enthalpies of homolysis (isolated molecules, 298.15 K, some bonds left out, ±1.9 kJ/mol)

### CC(C)CC(O)O

bond: radicals formed, enthalpy of homolysis (kJ/mol)
- C-C: [CH3] + C[CH]CC(O)O, 368
- C-C: C[CH]C + [CH2]C(O)O, 371
- C-C: [CH2]C(C)C + O[CH]O, 381
- C-H: CC(C)C[C](O)O + [H], 400
- C-H: C[C](C)CC(O)O + [H], 405
- C-O: CC(C)C[CH]O + [OH], 418
- C-H: CC(C)[CH]C(O)O + [H], 421
- C-H: [CH2]C(C)CC(O)O + [H], 426
- O-H: CC(C)CC([O])O + [H], 440

### O=Cc1cccc(S)n1

- C-S: O=Cc1ccc[c]n1 + [SH], 357
- S-H: O=Cc1cccc([S])n1 + [H], 362
- C-H: O=[C]c1cccc(S)n1 + [H], 391
- C-C: [CH]=O + Sc1ccc[c]n1, 394
- C-H: O=Cc1c[c]cc(S)n1 + [H], 471
- C-H: O=Cc1cc[c]c(S)n1 + [H], 477
- C-H: O=Cc1[c]ccc(S)n1 + [H], 485

### ON=Cc1conn1

- N-O: [OH] + [N]=Cc1conn1, 275
- O-H: [O]N=Cc1conn1 + [H], 356
- C-H: ON=[C]c1conn1 + [H], 455
- C-C: [CH]=NO + [c]1conn1, 512

### O=CC1CC1C1CCC1

- C-H: O=[C]C1CC1C1CCC1 + [H], 374
- C-C: [CH]=O + [CH]1CC1C1CCC1, 399
- C-H: O=CC1CC1[C]1CCC1 + [H], 402
- C-H: O=CC1CC1C1C[CH]C1 + [H], 419
- C-H: O=CC1CC1C1[CH]CC1 + [H], 421
- C-C: O=CC1[CH]C1 + [CH]1CCC1, 421
- C-H: O=C[C]1CC1C1CCC1 + [H], 438
- C-H: O=CC1C[C]1C1CCC1 + [H], 443
- C-H: O=CC1[CH]C1C1CCC1 + [H], 458

### ONCc1nnns1

- C-N: [NH]O + [CH2]c1nnns1, 252
- N-O: [OH] + [NH]Cc1nnns1, 264
- O-H: [O]NCc1nnns1 + [H], 323
- C-H: ON[CH]c1nnns1 + [H], 340
- N-H: O[N]Cc1nnns1 + [H], 343
- C-C: [CH2]NO + [c]1nnns1, 434

### O=CCC(=O)[SiH3]

- C-C: [CH2]C=O + O=[C][SiH3], 280
- C-Si: O=[C]CC=O + [SiH3], 300
- C-C: [CH]=O + [CH2]C(=O)[SiH3], 315
- C-H: O=C[CH]C(=O)[SiH3] + [H], 371
- Si-H: O=CCC(=O)[SiH2] + [H], 374
- C-H: O=[C]CC(=O)[SiH3] + [H], 374